Calculated vibrations (gas phase, harmonic):

CC(C)CC(=O)OCCc1ccccc1, C13H18O2:

Harmonic vibrations (cm^-1): 29, 31, 46, 59, 77, 90, 142, 200, 219, 231, 254, 262, 315, 357, 376, 403, 410, 419, 457, 500, 581, 629, 637, 710, 726, 764, 780, 840, 852, 859, 908, 924, 936, 955, 983, 984, 986, 990, 1004, 1020, 1041, 1051, 1084, 1116, 1130, 1155, 1173, 1199, 1203, 1226, 1236, 1241, 1273, 1292, 1321, 1333, 1359, 1374, 1377, 1382, 1408, 1412, 1425, 1474, 1484, 1490, 1490, 1499, 1510, 1513, 1518, 1534, 1633, 1654, 1794, 3025, 3027, 3047, 3049, 3053, 3063, 3096, 3098, 3102, 3108, 3110, 3113, 3121, 3166, 3172, 3185, 3193, 3206
Zero-point energy: 749.4 kJ/mol
Entropy at 298.15 K (vibrations below 60 cm^-1 counted as 60): 519.7 J/(mol K)
Rotational constants (GHz): 0.764, 0.483, 0.357

CC(C)C[C@H](C)O/C(=C/F)c1c[nH]c(CN)c1F, C13H20F2N2O:

Harmonic vibrations (cm^-1): 16, 27, 41, 54, 60, 74, 117, 125, 163, 178, 191, 203, 235, 237, 243, 258, 271, 290, 302, 312, 326, 345, 388, 406, 445, 477, 496, 510, 527, 600, 609, 655, 678, 695, 718, 739, 760, 794, 829, 858, 870, 897, 934, 943, 977, 988, 998, 1002, 1040, 1069, 1093, 1108, 1149, 1164, 1183, 1184, 1194, 1201, 1209, 1247, 1280, 1284, 1310, 1318, 1351, 1368, 1383, 1393, 1406, 1408, 1414, 1418, 1424, 1426, 1446, 1474, 1494, 1496, 1502, 1510, 1511, 1513, 1520, 1521, 1571, 1655, 1670, 1707, 3014, 3020, 3022, 3023, 3033, 3044, 3057, 3059, 3070, 3092, 3101, 3108, 3110, 3122, 3131, 3267, 3300, 3502, 3592, 3669
Zero-point energy: 842.2 kJ/mol
Entropy at 298.15 K (vibrations below 60 cm^-1 counted as 60): 602.6 J/(mol K)
Rotational constants (GHz): 0.547, 0.253, 0.195

C(=N/[C@H]1CS[C@H]2OC[C@H]3CCCC[C@@]32C1)/c1ccnnc1, C16H21N3OS:

Harmonic vibrations (cm^-1): 14, 35, 46, 76, 114, 132, 143, 164, 187, 217, 221, 263, 295, 326, 341, 362, 376, 380, 401, 412, 428, 451, 474, 501, 502, 544, 581, 613, 650, 676, 714, 767, 782, 784, 812, 836, 845, 855, 857, 876, 894, 910, 933, 936, 944, 957, 961, 999, 1005, 1008, 1009, 1026, 1037, 1041, 1069, 1081, 1094, 1115, 1117, 1124, 1137, 1140, 1169, 1184, 1195, 1210, 1227, 1239, 1249, 1250, 1278, 1289, 1303, 1314, 1317, 1322, 1340, 1352, 1366, 1369, 1370, 1374, 1380, 1385, 1391, 1409, 1423, 1426, 1471, 1481, 1487, 1492, 1498, 1507, 1514, 1539, 1587, 1627, 1683, 2987, 2997, 3020, 3022, 3036, 3039, 3040, 3044, 3058, 3064, 3076, 3078, 3082, 3087, 3090, 3099, 3112, 3115, 3178, 3193, 3209
Zero-point energy: 934.5 kJ/mol
Entropy at 298.15 K (vibrations below 60 cm^-1 counted as 60): 559.2 J/(mol K)
Rotational constants (GHz): 0.487, 0.183, 0.160